Bond strengths of CC(C)C1CC(C#N)C(=O)O1 (computed, gas phase, 298.15 K, ±0.5 kcal/mol):

bond  radicals formed                  bond dissociation enthalpy (kcal/mol)
C-H   CC(C)C1C[C](C#N)C(=O)O1 + [H]    88.2
C-C   C[CH]C + N#CC1C[CH]OC1=O         89.4
C-C   [CH3] + C[CH]C1CC(C#N)C(=O)O1    89.7
C-H   CC(C)[C]1CC(C#N)C(=O)O1 + [H]    96.9
C-H   C[C](C)C1CC(C#N)C(=O)O1 + [H]    97.9
C-H   CC(C)C1[CH]C(C#N)C(=O)O1 + [H]   100.9
C-H   [CH2]C(C)C1CC(C#N)C(=O)O1 + [H]  102.2
C-C   CC(C)C1C[CH]C(=O)O1 + [C]#N      110.6